Tautomers, computed (gas phase, 298.15 K, from a machine-learned potential, ±3 kJ/mol)

tautomer A: tautomer B | ΔH (A to B) (kJ/mol) | ΔG (A to B) (kJ/mol) | B at equilibrium (%)
- CN(C)c1cccc(C(=O)NCC2CC2)c1: CN(C)c1cccc(C(O)=NCC2CC2)c1 | 63.6 | 66.2 | <1
- CN(C)c1cccc(C(=O)NCC=O)c1: CN(C)c1cccc(C(=O)NC=CO)c1 | 16.0 | 19.9 | <1
- CN(C)c1cccc(C(=O)NCC=O)c1: CN(C)c1cccc(C(O)=NC=CO)c1 | 67.2 | 69.0 | <1
- CN(C)c1cccc(C(=O)NCC=O)c1: CN(C)c1cccc(C(O)=NCC=O)c1 | 62.8 | 65.8 | <1
- CN(C)c1cccc(C(=O)NCCN)c1: CN(C)c1cccc(C(O)=NCCN)c1 | 43.0 | 47.5 | <1
- CN(C)c1cccc(C(=O)NCCO)c1: CN(C)c1cccc(C(O)=NCCO)c1 | 54.6 | 55.7 | <1
- CN(C)c1cccc(C(=O)NCCl)c1: CN(C)c1cccc(C(O)=NCCl)c1 | 52.5 | 53.6 | <1
- CN(C)c1cccc(C(=O)NCF)c1: CN(C)c1cccc(C(O)=NCF)c1 | 50.2 | 51.2 | <1